**Conformers (computed, isolated molecules, atoms numbered as in the SMILES, hydrogens last, ±0.4 kJ/mol)**

**NS(=O)(=O)[C@@H]1C[C@H](/C=N\c2cnncn2)C[C@@H]1CCO**

{"conformer": "1", "shape": "H21-N1-S2-O3 0°; N1-S2-C5-C6 -60°; C6-C7-C8-N9 4°; C8-N9-C10-C11 -97°; C16-C17-C18-C19 164°; hydrogen bond N1-H···N12 2.24 Å; hydrogen bond O20-H···O4 1.97 Å", "relative_energy_kj_per_mol": 0.0}
{"conformer": "2", "shape": "H21-N1-S2-O3 -1°; N1-S2-C5-C6 -61°; C6-C7-C8-N9 102°; C8-N9-C10-C11 124°; C16-C17-C18-C19 174°", "relative_energy_kj_per_mol": 7.1}
{"conformer": "3", "shape": "H21-N1-S2-O3 1°; N1-S2-C5-C6 -61°; C6-C7-C8-N9 134°; C8-N9-C10-C11 -127°; C16-C17-C18-C19 175°", "relative_energy_kj_per_mol": 11.1}
{"conformer": "4", "shape": "H21-N1-S2-O3 -3°; N1-S2-C5-C6 -61°; C6-C7-C8-N9 111°; C8-N9-C10-C11 125°; C16-C17-C18-C19 -37°; hydrogen bond O20-H···O4 1.90 Å", "relative_energy_kj_per_mol": 12.4}
{"conformer": "5", "shape": "H21-N1-S2-O3 3°; N1-S2-C5-C6 -60°; C6-C7-C8-N9 101°; C8-N9-C10-C11 125°; C16-C17-C18-C19 65°", "relative_energy_kj_per_mol": 14.3}

**CN(C)CN(CC#N)[C@@H](B(O)O)C(=O)[C@H]1NCN[C@@]1(N)C(N)=O**

{"conformer": "1", "shape": "C1-N2-C4-N5 -78°; N2-C4-N5-C6 98°; C4-N5-C6-C7 58°; C4-N5-C9-B10 -159°; N5-C9-B10-O11 -148°; hydrogen bond N16-H···O11 2.21 Å; hydrogen bond N18-H···O23 2.20 Å", "relative_energy_kj_per_mol": 0.0}
{"conformer": "2", "shape": "C1-N2-C4-N5 -121°; N2-C4-N5-C6 -68°; C4-N5-C6-C7 81°; C4-N5-C9-B10 71°; N5-C9-B10-O11 32°; hydrogen bond N16-H···O12 2.16 Å; hydrogen bond N20-H···O23 2.10 Å", "relative_energy_kj_per_mol": 17.0}
{"conformer": "3", "shape": "C1-N2-C4-N5 -164°; N2-C4-N5-C6 70°; C4-N5-C6-C7 67°; C4-N5-C9-B10 -52°; N5-C9-B10-O11 -126°; hydrogen bond N16-H···O11 2.13 Å", "relative_energy_kj_per_mol": 27.8}

**CN(C)CN(CC#N)[C@@H](B(O)O)C(=O)[C@H]1NCN[C@]1(N)C(N)=O**

{"conformer": "1", "shape": "C1-N2-C4-N5 -142°; N2-C4-N5-C6 -171°; C4-N5-C6-C7 66°; C4-N5-C9-B10 167°; N5-C9-B10-O11 42°; hydrogen bond O11-H···O23 1.77 Å; hydrogen bond N16-H···O14 2.15 Å; hydrogen bond N20-H···O11 2.13 Å", "relative_energy_kj_per_mol": 0.0}
{"conformer": "2", "shape": "C1-N2-C4-N5 163°; N2-C4-N5-C6 -59°; C4-N5-C6-C7 89°; C4-N5-C9-B10 -170°; N5-C9-B10-O11 -164°; hydrogen bond O11-H···N18 1.89 Å; hydrogen bond O12-H···N5 2.29 Å; hydrogen bond N20-H···O11 2.26 Å", "relative_energy_kj_per_mol": 16.4}
{"conformer": "3", "shape": "C1-N2-C4-N5 164°; N2-C4-N5-C6 -62°; C4-N5-C6-C7 -56°; C4-N5-C9-B10 80°; N5-C9-B10-O11 -73°; hydrogen bond O12-H···O14 1.96 Å", "relative_energy_kj_per_mol": 25.1}
{"conformer": "4", "shape": "C1-N2-C4-N5 70°; N2-C4-N5-C6 58°; C4-N5-C6-C7 -103°; C4-N5-C9-B10 168°; N5-C9-B10-O11 -152°; hydrogen bond N18-H···O23 2.14 Å; hydrogen bond N22-H···O12 2.26 Å", "relative_energy_kj_per_mol": 41.4}

**COC1(SCN2CC[C@@H]3N[C@@H](NC(C)=O)C[C@@H]32)CC1**

{"conformer": "1", "shape": "C1-O2-C3-S4 -68°; O2-C3-S4-C5 -62°; C3-S4-C5-N6 -116°; S4-C5-N6-C7 -65°; N10-C11-N12-C13 56°; hydrogen bond N10-H···O15 2.21 Å", "relative_energy_kj_per_mol": 0.0}
{"conformer": "2", "shape": "C1-O2-C3-S4 69°; O2-C3-S4-C5 60°; C3-S4-C5-N6 69°; S4-C5-N6-C7 79°; N10-C11-N12-C13 -78°", "relative_energy_kj_per_mol": 2.6}
{"conformer": "3", "shape": "C1-O2-C3-S4 70°; O2-C3-S4-C5 86°; C3-S4-C5-N6 -86°; S4-C5-N6-C7 -60°; N10-C11-N12-C13 -157°", "relative_energy_kj_per_mol": 15.2}
{"conformer": "4", "shape": "C1-O2-C3-S4 -69°; O2-C3-S4-C5 -66°; C3-S4-C5-N6 -77°; S4-C5-N6-C7 -75°; N10-C11-N12-C13 -176°", "relative_energy_kj_per_mol": 18.3}
{"conformer": "5", "shape": "C1-O2-C3-S4 70°; O2-C3-S4-C5 65°; C3-S4-C5-N6 74°; S4-C5-N6-C7 77°; N10-C11-N12-C13 -175°", "relative_energy_kj_per_mol": 27.2}

**COC1(SCN2CC[C@@H]3N[C@@H](NC(C)=O)C[C@H]32)CC1**

{"conformer": "1", "shape": "C1-O2-C3-S4 68°; O2-C3-S4-C5 82°; C3-S4-C5-N6 -71°; S4-C5-N6-C7 82°; N10-C11-N12-C13 -169°", "relative_energy_kj_per_mol": 0.0}
{"conformer": "2", "shape": "C1-O2-C3-S4 -68°; O2-C3-S4-C5 -68°; C3-S4-C5-N6 -134°; S4-C5-N6-C7 63°; N10-C11-N12-C13 -68°", "relative_energy_kj_per_mol": 4.0}
{"conformer": "3", "shape": "C1-O2-C3-S4 69°; O2-C3-S4-C5 68°; C3-S4-C5-N6 76°; S4-C5-N6-C7 -171°; N10-C11-N12-C13 62°", "relative_energy_kj_per_mol": 6.8}
{"conformer": "4", "shape": "C1-O2-C3-S4 68°; O2-C3-S4-C5 -103°; C3-S4-C5-N6 -86°; S4-C5-N6-C7 -67°; N10-C11-N12-C13 -171°", "relative_energy_kj_per_mol": 10.1}

**NC[C@H]1CC[C@@H](F)CC1**

{"conformer": "1", "shape": "H10-N1-C2-C3 -73°; N1-C2-C3-C4 63°; C2 on C3 equatorial; F7 on C6 axial", "relative_energy_kj_per_mol": 0.0}
{"conformer": "2", "shape": "H10-N1-C2-C3 55°; N1-C2-C3-C4 62°; C2 on C3 equatorial; F7 on C6 axial", "relative_energy_kj_per_mol": 0.5}
{"conformer": "3", "shape": "H10-N1-C2-C3 59°; N1-C2-C3-C4 -62°; C2 on C3 equatorial; F7 on C6 axial", "relative_energy_kj_per_mol": 2.3}
{"conformer": "4", "shape": "H10-N1-C2-C3 -73°; N1-C2-C3-C4 -61°; C2 on C3 equatorial; F7 on C6 axial", "relative_energy_kj_per_mol": 3.2}
{"conformer": "5", "shape": "H10-N1-C2-C3 -170°; N1-C2-C3-C4 -69°", "relative_energy_kj_per_mol": 25.9}